## Conformers (computed, isolated molecules, atoms numbered as in the SMILES, hydrogens last, machine-learned potential, ±0.1 kcal/mol)

### C#C[C@H](O)/C=C\CCl

conformer	shape	ΔE (kcal/mol)
1	C2-C3-O4-H11 -60°; C2-C3-C5-C6 135°; C5-C6-C7-Cl8 -89°	0.00
2	C2-C3-O4-H11 -61°; C2-C3-C5-C6 -170°; C5-C6-C7-Cl8 120°	0.01
3	C2-C3-O4-H11 46°; C2-C3-C5-C6 -96°; C5-C6-C7-Cl8 -120°	0.09
4	C2-C3-O4-H11 41°; C2-C3-C5-C6 -121°; C5-C6-C7-Cl8 109°	0.17
5	C2-C3-O4-H11 -179°; C2-C3-C5-C6 -124°; C5-C6-C7-Cl8 -106°	0.43

### O=C(Cc1ccco1)OC(=O)CC(F)F

conformer	shape	ΔE (kcal/mol)
1	O1-C2-C3-C4 -140°; C2-C3-C4-C5 -106°; O1-C2-O9-C10 -133°; C2-O9-C10-O11 17°; O9-C10-C12-C13 173°	0.00
2	O1-C2-C3-C4 -142°; C2-C3-C4-C5 -112°; O1-C2-O9-C10 -133°; C2-O9-C10-O11 17°; O9-C10-C12-C13 -160°	0.44
3	O1-C2-C3-C4 140°; C2-C3-C4-C5 118°; O1-C2-O9-C10 136°; C2-O9-C10-O11 -13°; O9-C10-C12-C13 -83°	1.32
4	O1-C2-C3-C4 -128°; C2-C3-C4-C5 96°; O1-C2-O9-C10 -128°; C2-O9-C10-O11 13°; O9-C10-C12-C13 -160°	1.33
5	O1-C2-C3-C4 91°; C2-C3-C4-C5 -106°; O1-C2-O9-C10 -17°; C2-O9-C10-O11 141°; O9-C10-C12-C13 -148°	2.40